One bond to hydrogen stretched or pressed, calculated positions (bohr) and forces (hartree/bohr, ±0.00018). Atoms in the order of the SMILES, hydrogens last

molecule	bond	relaxed length (bohr)	length (bohr)	force on H, away from its neighbour (hartree/bohr)	energy above the relaxed shape (hartree)
CN(C)C[C@@H](O)OC(F)(F)F	C1–H13	2.056	1.892	0.0726	0.0055
C=C(C)[C@@H]1CCC=C[C@@H]1S	C3–H14	2.065	1.898	0.0714	0.0054

**CN(C)C[C@@H](O)OC(F)(F)F**

{"atoms": ["C", "N", "C", "C", "C", "O", "O", "C", "F", "F", "F", "H", "H", "H", "H", "H", "H", "H", "H", "H", "H"],
 "positions": [[-3.136, -1.962, 3.449], [-1.972, -0.719, 1.289], [-2.753, 1.924, 1.186], [0.764, -0.996, 1.333], [1.814, -1.022, -1.349], [0.284, -2.404, -2.92], [1.977, 1.594, -2.171], [3.773, 2.102, -3.878], [3.604, 0.692, -5.955], [6.104, 1.734, -2.947], [3.575, 4.508, -4.532], [-2.532, -1.131, 5.253], [-2.695, -3.802, 3.449], [-5.181, -1.785, 3.312], [-1.951, 2.838, -0.465], [-2.142, 2.963, 2.878], [-4.804, 2.014, 1.068], [1.706, 0.466, 2.454], [1.21, -2.832, 2.15], [3.714, -1.806, -1.402], [-1.397, -2.22, -2.202]],
 "forces": [[-0.0167, 0.0663, 0.0006], [-0.0012, 0.0015, 0.0], [0.0007, 0.0001, 0.0], [-0.0003, 0.0, -0.0004], [-0.0003, -0.0003, -0.0002], [0.0004, 0.0001, 0.0], [0.0002, 0.0002, 0.0001], [-0.0005, 0.0, -0.0003], [0.0001, 0.0002, 0.0001], [0.0, 0.0001, 0.0], [0.0002, -0.0004, 0.0002], [-0.0005, 0.0014, 0.0], [0.0175, -0.0705, -0.0003], [0.0002, 0.0013, 0.0001], [0.0, 0.0002, -0.0001], [-0.0002, -0.0002, -0.0003], [0.0001, 0.0, 0.0], [0.0002, 0.0003, 0.0002], [0.0001, -0.0002, 0.0001], [0.0001, -0.0001, 0.0], [-0.0002, 0.0, 0.0002]]}

**C=C(C)[C@@H]1CCC=C[C@@H]1S**

{"atoms": ["C", "C", "C", "C", "C", "C", "C", "C", "C", "S", "H", "H", "H", "H", "H", "H", "H", "H", "H", "H", "H", "H", "H", "H"],
 "positions": [[-1.304, 0.522, 4.581], [-0.609, -1.115, 2.792], [-0.981, -3.907, 3.128], [0.563, -0.313, 0.323], [1.406, 2.435, 0.188], [3.003, 2.876, -2.17], [1.87, 1.67, -4.47], [-0.001, -0.019, -4.38], [-1.152, -0.922, -1.95], [-4.292, 0.516, -1.773], [-1.073, 2.537, 4.356], [-2.141, -0.134, 6.327], [0.802, -4.918, 2.894], [-2.182, -4.608, 1.836], [-1.736, -4.336, 4.992], [2.245, -1.501, 0.045], [-0.263, 3.649, 0.136], [2.482, 2.928, 1.873], [4.907, 2.12, -1.886], [3.241, 4.898, -2.505], [2.641, 2.196, -6.291], [-0.774, -0.793, -6.109], [-1.442, -2.956, -2.077], [-5.107, -0.77, 0.249]],
 "forces": [[0.0, 0.0003, 0.0], [0.0008, 0.0012, 0.0012], [0.0421, 0.0233, 0.0459], [0.0002, 0.0004, -0.0001], [0.0001, -0.0002, 0.0], [-0.0001, 0.0004, -0.0003], [-0.0001, -0.0002, 0.0005], [-0.0001, 0.0, 0.0002], [0.0002, 0.0, 0.0001], [-0.0001, -0.0002, 0.0], [-0.0001, -0.0001, 0.0], [0.0002, 0.0, -0.0001], [0.001, 0.0006, 0.0012], [-0.0452, -0.0259, -0.0488], [0.0013, 0.0005, 0.0006], [-0.0001, 0.0001, 0.0], [0.0, 0.0, 0.0], [0.0, 0.0001, 0.0], [0.0001, -0.0001, 0.0], [-0.0001, -0.0003, 0.0001], [0.0001, 0.0001, -0.0003], [0.0, 0.0, -0.0001], [-0.0001, -0.0003, 0.0], [0.0, 0.0002, -0.0001]]}